# Calculated bond dissociation enthalpy by substituent (isolated molecules, 298.15 K, from a machine-learned potential, ±2 kJ/mol)

substituent  molecule                          product                                 bond dissociation enthalpy (kJ/mol)
isopropyl    C#Cc1cccc(NC(=O)CC(C)C)c1         C#Cc1c[c]ccc1 + CC(C)CC([NH])=O         462.0
cyclopropyl  C#Cc1cccc(NC(=O)CC2CC2)c1         C#Cc1c[c]ccc1 + [NH]C(=O)CC1CC1         465.5
mercapto     C#Cc1cccc(NC(=O)CS)c1             C#Cc1c[c]ccc1 + [NH]C(=O)CS             469.0
acetyl       C#Cc1cccc(NC(=O)CC(C)=O)c1        C#Cc1c[c]ccc1 + CC(=O)CC([NH])=O        472.3
nitro        C#Cc1cccc(NC(=O)C[N+](=O)[O-])c1  C#Cc1c[c]ccc1 + [NH]C(=O)C[N+](=O)[O-]  472.5
acetamido    C#Cc1cccc(NC(=O)CNC(C)=O)c1       C#Cc1c[c]ccc1 + CC(=O)NCC([NH])=O       473.0
ethynyl      C#CCC(=O)Nc1cccc(C#C)c1           C#CCC([NH])=O + C#Cc1c[c]ccc1           473.3
chloro       C#Cc1cccc(NC(=O)CCl)c1            C#Cc1c[c]ccc1 + [NH]C(=O)CCl            473.5

substituent    molecule                        product                                 bond dissociation enthalpy (kJ/mol)
dimethylamino  C#CCNS(=O)(=O)c1cccc(N(C)C)c1   C#CCNS(=O)(=O)c1c[c]cc(N(C)C)c1 + [H]   471.2
methyl         C#CCNS(=O)(=O)c1cccc(C)c1       C#CCNS(=O)(=O)c1c[c]cc(C)c1 + [H]       472.6
methylthio     C#CCNS(=O)(=O)c1cccc(SC)c1      C#CCNS(=O)(=O)c1c[c]cc(SC)c1 + [H]      473.0
methoxy        C#CCNS(=O)(=O)c1cccc(OC)c1      C#CCNS(=O)(=O)c1c[c]cc(OC)c1 + [H]      473.2
mercapto       C#CCNS(=O)(=O)c1cccc(S)c1       C#CCNS(=O)(=O)c1c[c]cc(S)c1 + [H]       473.5
bromo          C#CCNS(=O)(=O)c1cccc(Br)c1      C#CCNS(=O)(=O)c1c[c]cc(Br)c1 + [H]      473.6
carbamoyl      C#CCNS(=O)(=O)c1cccc(C(N)=O)c1  C#CCNS(=O)(=O)c1c[c]cc(C(N)=O)c1 + [H]  474.2
fluoro         C#CCNS(=O)(=O)c1cccc(F)c1       C#CCNS(=O)(=O)c1c[c]cc(F)c1 + [H]       474.6